Bond lengths and angles, calculated (isolated molecules, atoms numbered as in the SMILES, hydrogens last)

COC(=O)[C@@]1(N[C@H](c2cn[nH]n2)[Si](C)(C)C)C[C@@H]1C(C)=O:

bond: length (Å)
C1-O2: 1.432
O2-C3: 1.345
C3=O4: 1.203
C3-C5: 1.499
C5-N6: 1.423
N6-C7: 1.473
C7-C8: 1.497
C8:C9: 1.409
C9:N10: 1.331
N10:N11: 1.323
N11:N12: 1.325
C7-Si13: 1.899
Si13-C14: 1.867
Si13-C15: 1.871
Si13-C16: 1.862
C5-C17: 1.491
C17-C18: 1.503
C18-C19: 1.481
C19-C20: 1.502
C19=O21: 1.219
C18-C5: 1.560
N12:C8: 1.339

angle: value (degrees)
C1-O2-C3: 114.0
O2-C3-O4: 123.1
O2-C3-C5: 112.1
O4-C3-C5: 124.8
C3-C5-N6: 114.1
C3-C5-C17: 115.4
C3-C5-C18: 116.1
N6-C5-C17: 118.7
N6-C5-C18: 122.6
C17-C5-C18: 59.0
C5-N6-C7: 116.9
N6-C7-C8: 116.7
N6-C7-Si13: 107.4
C8-C7-Si13: 114.4

COC(=O)[C@@]1(N[C@@H]2CCCO2)C[C@@H](S(N)(=O)=O)NC[C@@H]1O:

bond: length (Å)
C1-O2: 1.435
O2-C3: 1.339
C3=O4: 1.205
C3-C5: 1.534
C5-N6: 1.462
N6-C7: 1.447
C7-C8: 1.535
C8-C9: 1.530
C9-C10: 1.518
C10-O11: 1.426
C5-C12: 1.542
C12-C13: 1.525
C13-S14: 1.782
S14-N15: 1.637
S14=O16: 1.429
S14=O17: 1.433
C13-N18: 1.451
N18-C19: 1.460
C19-C20: 1.523
C20-O21: 1.410
C20-C5: 1.539
O11-C7: 1.441

angle: value (degrees)
C1-O2-C3: 114.4
O2-C3-O4: 123.6
O2-C3-C5: 113.7
O4-C3-C5: 122.6
C3-C5-N6: 109.3
C3-C5-C12: 105.7
C3-C5-C20: 113.2
N6-C5-C12: 107.0
N6-C5-C20: 113.7
C12-C5-C20: 107.4
C5-N6-C7: 117.0
N6-C7-C8: 110.4
N6-C7-O11: 113.3
C8-C7-O11: 106.1

COC(=O)[C@@]1(N[C@@H]2CCCO2)C[C@H](S(N)(=O)=O)NC[C@H]1O:

bond: length (Å)
C1-O2: 1.432
O2-C3: 1.329
C3=O4: 1.211
C3-C5: 1.533
C5-N6: 1.454
N6-C7: 1.445
C7-C8: 1.534
C8-C9: 1.542
C9-C10: 1.526
C10-O11: 1.427
C5-C12: 1.540
C12-C13: 1.539
C13-S14: 1.806
S14-N15: 1.632
S14=O16: 1.434
S14=O17: 1.427
C13-N18: 1.452
N18-C19: 1.465
C19-C20: 1.516
C20-O21: 1.419
C20-C5: 1.546
O11-C7: 1.419

angle: value (degrees)
C1-O2-C3: 114.4
O2-C3-O4: 123.4
O2-C3-C5: 112.2
O4-C3-C5: 124.3
C3-C5-N6: 108.3
C3-C5-C12: 107.0
C3-C5-C20: 108.8
N6-C5-C12: 109.6
N6-C5-C20: 114.0
C12-C5-C20: 108.9
C5-N6-C7: 118.5
N6-C7-C8: 109.0
N6-C7-O11: 109.9
C8-C7-O11: 105.7

COC(=O)[C@@]1(NC[C@@H]2SC[C@@H]3CCCCN[C@@H]32)CCCO1:

bond: length (Å)
C1-O2: 1.434
O2-C3: 1.341
C3=O4: 1.203
C3-C5: 1.539
C5-N6: 1.424
N6-C7: 1.459
C7-C8: 1.524
C8-S9: 1.834
S9-C10: 1.817
C10-C11: 1.526
C11-C12: 1.533
C12-C13: 1.531
C13-C14: 1.529
C14-C15: 1.523
C15-N16: 1.454
N16-C17: 1.455
C5-C18: 1.530
C18-C19: 1.525
C19-C20: 1.535
C20-O21: 1.432
O21-C5: 1.419
C17-C8: 1.537
C17-C11: 1.531

angle: value (degrees)
C1-O2-C3: 114.2
O2-C3-O4: 123.8
O2-C3-C5: 112.4
O4-C3-C5: 123.8
C3-C5-N6: 110.6
C3-C5-C18: 108.5
C3-C5-O21: 108.5
N6-C5-C18: 112.5
N6-C5-O21: 112.1
C18-C5-O21: 104.3
C5-N6-C7: 115.0
N6-C7-C8: 112.2
C7-C8-S9: 112.5
C7-C8-C17: 117.0

COC(=O)[C@@]1(NC[C@@H]2SC[C@@H]3CCCCN[C@H]32)CCCO1:

bond: length (Å)
C1-O2: 1.433
O2-C3: 1.338
C3=O4: 1.203
C3-C5: 1.532
C5-N6: 1.438
N6-C7: 1.465
C7-C8: 1.520
C8-S9: 1.828
S9-C10: 1.824
C10-C11: 1.522
C11-C12: 1.525
C12-C13: 1.530
C13-C14: 1.531
C14-C15: 1.527
C15-N16: 1.462
N16-C17: 1.454
C5-C18: 1.530
C18-C19: 1.524
C19-C20: 1.518
C20-O21: 1.429
O21-C5: 1.442
C17-C8: 1.525
C17-C11: 1.525

angle: value (degrees)
C1-O2-C3: 114.6
O2-C3-O4: 123.9
O2-C3-C5: 111.4
O4-C3-C5: 124.6
C3-C5-N6: 108.8
C3-C5-C18: 110.8
C3-C5-O21: 104.1
N6-C5-C18: 113.7
N6-C5-O21: 112.9
C18-C5-O21: 106.1
C5-N6-C7: 115.1
N6-C7-C8: 110.0
C7-C8-S9: 109.2
C7-C8-C17: 115.4

COC(=O)[C@@]1(NC[C@H]2SC[C@@H]3CCCCN[C@H]32)CCCO1:

bond: length (Å)
C1-O2: 1.432
O2-C3: 1.337
C3=O4: 1.203
C3-C5: 1.532
C5-N6: 1.430
N6-C7: 1.456
C7-C8: 1.522
C8-S9: 1.825
S9-C10: 1.818
C10-C11: 1.521
C11-C12: 1.525
C12-C13: 1.528
C13-C14: 1.527
C14-C15: 1.534
C15-N16: 1.456
N16-C17: 1.453
C5-C18: 1.537
C18-C19: 1.524
C19-C20: 1.519
C20-O21: 1.426
O21-C5: 1.443
C17-C8: 1.549
C17-C11: 1.537

angle: value (degrees)
C1-O2-C3: 114.3
O2-C3-O4: 123.8
O2-C3-C5: 111.7
O4-C3-C5: 124.5
C3-C5-N6: 106.8
C3-C5-C18: 113.7
C3-C5-O21: 103.7
N6-C5-C18: 112.8
N6-C5-O21: 113.8
C18-C5-O21: 105.7
C5-N6-C7: 115.3
N6-C7-C8: 111.5
C7-C8-S9: 111.3
C7-C8-C17: 114.7